Calculated positions (Å) and forces (eV/Å, ±0.009), distorted molecules. Atoms in the order of the SMILES, hydrogens last

C=C/C=C(/Cl)C(=O)[Si](C)(C)C

Energy above the relaxed shape: 10.081 eV

{"atoms": ["C", "C", "C", "C", "Cl", "C", "O", "Si", "C", "C", "C", "H", "H", "H", "H", "H", "H", "H", "H", "H", "H", "H", "H", "H"],
 "positions": [[-4.192, -0.308, 2.149], [-3.046, -0.344, 1.217], [-2.222, -1.256, 0.955], [-1.038, -1.001, 0.019], [-0.307, -2.422, -0.367], [-0.438, 0.094, -0.371], [-1.257, 1.084, -0.727], [1.394, 0.321, -0.746], [2.433, -0.215, 0.7], [2.071, -0.455, -2.338], [1.523, 2.252, -0.992], [-4.956, 0.403, 2.273], [-4.349, -1.212, 2.298], [-2.949, 0.916, 0.879], [-2.474, -2.267, 1.347], [2.233, -1.293, 0.823], [2.086, 0.219, 1.773], [3.463, -0.113, 0.554], [1.423, 0.051, -2.947], [1.92, -1.572, -2.143], [2.957, -0.294, -2.383], [1.248, 2.565, -1.664], [1.367, 2.784, 0.193], [2.808, 2.167, -1.009]],
 "forces": [[4.766, 4.19, -4.323], [-7.555, 12.962, 3.388], [6.265, -4.392, -3.817], [-6.01, -5.568, 5.388], [1.658, -2.544, -0.724], [-1.2, 7.367, -3.531], [2.661, -1.991, 1.129], [1.0, 2.312, 0.013], [-2.8, -0.19, 2.855], [-9.925, -4.409, 4.468], [12.811, -11.534, 25.658], [-0.177, 1.093, -0.005], [-2.483, -8.134, 2.637], [0.572, -4.112, 0.28], [0.936, 0.496, -0.559], [0.172, 0.163, -0.079], [0.942, -0.647, -2.558], [1.547, 0.419, -0.109], [-1.211, 0.469, -2.612], [-0.156, 1.473, -1.065], [10.559, 2.332, -1.024], [-9.138, 10.744, -21.143], [0.058, -1.255, -4.029], [-3.292, 0.757, -0.236]]}

S[C@H]1[C@H]2[C@H](Br)[C@@H]12

Energy above the relaxed shape: 1.370 eV

{"atoms": ["S", "C", "C", "C", "Br", "C", "H", "H", "H", "H", "H"],
 "positions": [[0.543, 1.386, 1.725], [0.531, -0.196, 0.857], [-0.72, -0.671, 0.208], [-0.819, 0.353, -0.865], [-2.044, -0.332, -2.917], [0.482, -0.318, -0.627], [1.803, 1.713, 1.416], [1.1, -0.967, 1.36], [-1.25, -1.601, 0.31], [-0.975, 1.399, -0.647], [1.067, -0.924, -1.294]],
 "forces": [[-0.016, 0.017, -0.016], [-0.156, 0.112, -0.176], [-0.617, -0.172, -0.372], [-0.135, -0.797, -0.518], [1.503, 0.765, 2.484], [-0.104, -0.014, -0.725], [-0.006, -0.006, -0.005], [-0.013, -0.05, -0.044], [0.0, 0.021, 0.07], [-0.52, 0.094, -0.718], [0.064, 0.031, 0.019]]}

CSC/C=C/P(C)C

Energy above the relaxed shape: 5.478 eV

{"atoms": ["C", "S", "C", "C", "C", "P", "C", "C", "H", "H", "H", "H", "H", "H", "H", "H", "H", "H", "H", "H", "H"],
 "positions": [[1.164, -0.033, -2.937], [-0.346, -1.017, -3.176], [-1.625, -0.315, -2.001], [-1.115, -0.776, -0.586], [-0.325, 0.064, 0.342], [0.071, -0.748, 1.936], [-0.855, 0.463, 2.935], [1.572, 0.204, 1.72], [1.386, -0.376, -2.039], [1.874, 0.053, -3.619], [0.861, 1.028, -3.094], [-2.409, -1.08, -2.252], [-1.717, 0.638, -2.029], [-1.067, -2.184, -0.599], [-0.67, 1.023, -0.116], [-0.769, 1.443, 2.759], [-0.585, 0.334, 3.981], [-1.87, 0.131, 3.014], [1.466, 1.302, 1.561], [2.438, -0.163, 1.064], [2.302, 0.087, 2.774]],
 "forces": [[-5.44, 2.661, -0.842], [-0.511, -0.023, -1.408], [2.647, -8.796, 1.939], [2.534, -1.992, 0.6], [-5.853, -4.042, -4.731], [-0.054, 1.928, -1.813], [-0.1, -3.924, 2.373], [5.955, 0.29, 3.652], [2.058, -0.333, 4.202], [3.227, -1.582, -3.347], [-0.249, -0.353, 1.47], [0.045, 1.682, 0.045], [-1.281, 6.151, -0.784], [-0.181, 4.476, 0.491], [1.241, 0.391, 1.69], [0.328, 3.606, -1.308], [0.584, -0.06, 0.298], [-0.868, 0.043, -0.62], [-0.144, -0.89, 0.13], [-1.901, 0.128, 0.18], [-2.035, 0.641, -2.216]]}